**Interaction energies, calculated (gas phase, molecules kept rigid in the shapes that they have in contact, zero with the same shapes far apart, ±0.1 kcal/mol)**

**CCCP and hydrogen cyanide (C#N), P···H**

distance (Å): interaction energy (kcal/mol)
2.36: -2.1
2.56: -3.4
2.76: -3.7
2.96: -3.5
3.16: -3.2
3.46: -2.6
3.76: -2.0
4.26: -1.4
4.76: -1.0
5.76: -0.5
6.76: -0.2
8.76: -0.1

**acetone (CC(C)=O) and toluene (Cc1ccccc1), C···C**

2.91: -2.7
3.11: -4.9
3.31: -5.5
3.51: -5.2
3.71: -4.6
4.01: -3.5
4.31: -2.7
4.81: -1.6
5.31: -1.0
6.31: -0.4
7.31: -0.2
9.31: -0.1

**methylammonium (C[NH3+]) and methyl formate (COC=O), H···O**

1.24: -11.4
1.44: -21.2
1.64: -23.3
1.84: -22.2
2.04: -20.0
2.34: -16.4
2.64: -13.4
3.14: -9.9
3.64: -7.5
4.64: -4.8
5.64: -3.4
7.64: -1.9

**SC1CCCC1 and methyl formate (COC=O), S···C**

3.44: -2.1
3.64: -3.8
3.84: -4.2
4.04: -4.0
4.24: -3.5
4.54: -2.8
4.84: -2.1
5.34: -1.3
5.84: -0.9
6.84: -0.4
7.84: -0.2
9.84: -0.1